## Conformers of CC1(C)[C@@H](F)CCC[C@]1(Br)NN, calculated (isolated molecules, atoms numbered as in the SMILES, hydrogens last, ±0.4 kJ/mol)

| conformer | shape | energy above the lowest (kJ/mol) |
| --- | --- | --- |
| 1 | C8-C9-N11-N12 51°; C9-N11-N12-H27 79°; C1 on C2 axial; C3 on C2 equatorial; F5 on C4 equatorial; Br10 on C9 equatorial; N11 on C9 axial | 0.0 |
| 2 | C8-C9-N11-N12 160°; C9-N11-N12-H27 -33°; C1 on C2 equatorial; C3 on C2 axial; F5 on C4 equatorial; Br10 on C9 equatorial; N11 on C9 axial | 11.9 |
| 3 | C8-C9-N11-N12 53°; C9-N11-N12-H27 -162°; C1 on C2 axial; C3 on C2 equatorial; F5 on C4 axial; Br10 on C9 axial; N11 on C9 equatorial | 16.6 |
| 4 | C8-C9-N11-N12 167°; C9-N11-N12-H27 -77°; C1 on C2 equatorial; C3 on C2 axial; F5 on C4 equatorial; Br10 on C9 equatorial; N11 on C9 axial | 17.2 |